**Deprotonation enthalpies of CC(=O)C1CCCC1C(C)=O (computed, gas phase, 298.15 K, machine-learned potential, ±0.02 eV)**

ion formed,atom,deprotonation enthalpy (eV)
CC(=O)[C-]1CCCC1C(C)=O,C,15.441
[CH2-]C(=O)C1CCCC1C(C)=O,C,15.501